# Computed isomers (isolated molecules, 298.15 K, ±1.1 kJ/mol)

## C12H15N3O4

{"isomer": "COC(=O)[C@H]1CNN[C@@H]1OCC(=O)c1cccnc1", "delta_h_relative_to_the_lowest_isomer_listed_kj_per_mol": 9.7}
{"isomer": "COC(=O)[C@H]1CNN[C@H]1OCC(=O)c1cccnc1", "delta_h_relative_to_the_lowest_isomer_listed_kj_per_mol": 0.0}

## C6H11F2NO2S

{"isomer": "CN(/C=C\\S(C)(=O)=O)CC(F)F", "delta_h_relative_to_the_lowest_isomer_listed_kj_per_mol": 24.6}
{"isomer": "CN(/C=C/S(C)(=O)=O)CC(F)F", "delta_h_relative_to_the_lowest_isomer_listed_kj_per_mol": 0.0}